## Conformers (computed, gas phase, atoms numbered as in the SMILES, hydrogens last, ±0.004 eV)

### NC[C@@H]1CCCC[C@H]1S

{"conformer": "1", "shape": "H10-N1-C2-C3 -160°; N1-C2-C3-C4 71°; C7-C8-S9-H24 68°; C2 on C3 equatorial; S9 on C8 equatorial", "energy_above_the_lowest_ev": 0.000}
{"conformer": "2", "shape": "H10-N1-C2-C3 68°; N1-C2-C3-C4 70°; C7-C8-S9-H24 67°; C2 on C3 equatorial; S9 on C8 equatorial", "energy_above_the_lowest_ev": 0.030}
{"conformer": "3", "shape": "H10-N1-C2-C3 76°; N1-C2-C3-C4 67°; C7-C8-S9-H24 -173°; C2 on C3 equatorial; S9 on C8 equatorial", "energy_above_the_lowest_ev": 0.038}
{"conformer": "4", "shape": "H10-N1-C2-C3 -165°; N1-C2-C3-C4 -59°; C7-C8-S9-H24 -49°; C2 on C3 equatorial; S9 on C8 equatorial", "energy_above_the_lowest_ev": 0.040}
{"conformer": "5", "shape": "H10-N1-C2-C3 60°; N1-C2-C3-C4 -59°; C7-C8-S9-H24 -163°; C2 on C3 equatorial; S9 on C8 equatorial", "energy_above_the_lowest_ev": 0.052}

### O=C(O)[C@@H]1CCCC[C@@H]1Br

{"conformer": "1", "shape": "O1-C2-O3-H11 2°; O1-C2-C4-C5 -2°; C2 on C4 equatorial; Br10 on C9 axial", "energy_above_the_lowest_ev": 0.000}
{"conformer": "2", "shape": "O1-C2-O3-H11 0°; O1-C2-C4-C5 78°; C2 on C4 axial; Br10 on C9 equatorial", "energy_above_the_lowest_ev": 0.061}
{"conformer": "3", "shape": "O1-C2-O3-H11 -3°; O1-C2-C4-C5 -97°; C2 on C4 axial; Br10 on C9 equatorial", "energy_above_the_lowest_ev": 0.123}
{"conformer": "4", "shape": "O1-C2-O3-H11 -173°; O1-C2-C4-C5 -108°; C2 on C4 equatorial; Br10 on C9 axial", "energy_above_the_lowest_ev": 0.220}
{"conformer": "5", "shape": "O1-C2-O3-H11 2°; O1-C2-C4-C5 -1°", "energy_above_the_lowest_ev": 0.282}

### O=C(O)[C@@H]1CCCC[C@H]1Br

{"conformer": "1", "shape": "O1-C2-O3-H11 0°; O1-C2-C4-C5 78°; C2 on C4 equatorial; Br10 on C9 equatorial", "energy_above_the_lowest_ev": 0.000}
{"conformer": "2", "shape": "O1-C2-O3-H11 -2°; O1-C2-C4-C5 -101°; C2 on C4 equatorial; Br10 on C9 equatorial", "energy_above_the_lowest_ev": 0.025}
{"conformer": "3", "shape": "O1-C2-O3-H11 0°; O1-C2-C4-C5 127°; C2 on C4 axial; Br10 on C9 axial", "energy_above_the_lowest_ev": 0.030}
{"conformer": "4", "shape": "O1-C2-O3-H11 169°; O1-C2-C4-C5 37°; C2 on C4 equatorial; Br10 on C9 equatorial", "energy_above_the_lowest_ev": 0.206}
{"conformer": "5", "shape": "O1-C2-O3-H11 -180°; O1-C2-C4-C5 123°; C2 on C4 axial; Br10 on C9 axial", "energy_above_the_lowest_ev": 0.239}

### O=C(O)[C@H]1CCCC[C@H]1C(=O)O

{"conformer": "1", "shape": "O1-C2-O3-H13 -2°; O1-C2-C4-C5 20°; C8-C9-C10-O11 128°; C9-C10-O12-H24 -178°; C2 on C4 equatorial; C10 on C9 axial", "energy_above_the_lowest_ev": 0.000}
{"conformer": "2", "shape": "O1-C2-O3-H13 0°; O1-C2-C4-C5 20°; C8-C9-C10-O11 -7°; C9-C10-O12-H24 179°; C2 on C4 axial; C10 on C9 equatorial", "energy_above_the_lowest_ev": 0.039}
{"conformer": "3", "shape": "O1-C2-O3-H13 173°; O1-C2-C4-C5 118°; C8-C9-C10-O11 121°; C9-C10-O12-H24 -179°; C2 on C4 equatorial; C10 on C9 axial; hydrogen bond O3-H···O11 1.79 Å", "energy_above_the_lowest_ev": 0.116}
{"conformer": "4", "shape": "O1-C2-O3-H13 1°; O1-C2-C4-C5 -149°; C8-C9-C10-O11 103°; C9-C10-O12-H24 -7°; C2 on C4 equatorial; C10 on C9 axial", "energy_above_the_lowest_ev": 0.210}